**Bond dissociation enthalpies, computed (gas phase, 298.15 K, machine-learned potential, ±0.02 eV)**

C=Cc1ccc(C#N)c([N+](=O)[O-])c1:

bond	radicals formed	bond dissociation enthalpy (eV)
C-C	vinyl radical, [CH]=C + N#Cc1cc[c]cc1[N+](=O)[O-]	5.099
C-C	C=Cc1cc[c]c([N+](=O)[O-])c1 + [C]#N	5.643
C-H	[CH]=Cc1ccc(C#N)c([N+](=O)[O-])c1 + hydrogen atom, [H]	4.875
C-H	C=[C]c1ccc(C#N)c([N+](=O)[O-])c1 + hydrogen atom, [H]	4.447
C-H	C=Cc1[c]cc(C#N)c([N+](=O)[O-])c1 + hydrogen atom, [H]	4.919
C-H	C=Cc1c[c]c(C#N)c([N+](=O)[O-])c1 + hydrogen atom, [H]	4.996
C-H	C=Cc1[c]c([N+](=O)[O-])c(C#N)cc1 + hydrogen atom, [H]	4.992
C-N	C=Cc1c[c]c(C#N)cc1 + O=[N+][O-]	2.970

C=CCC(=O)c1cccc(OC)c1:

bond	radicals formed	bond dissociation enthalpy (eV)
C-C	vinyl radical, [CH]=C + [CH2]C(=O)c1cccc(OC)c1	4.095
C-C	allyl radical, [CH2]C=C + COc1cccc([C]=O)c1	3.001
C-C	C=CC[C]=O + COc1c[c]ccc1	4.262
C-O	C=CCC(=O)c1c[c]ccc1 + methoxy radical, C[O]	4.449
C-O	C=CCC(=O)c1cccc([O])c1 + methyl radical, [CH3]	2.883
C-H	[CH]=CCC(=O)c1cccc(OC)c1 + hydrogen atom, [H]	4.818
C-H	C=[C]CC(=O)c1cccc(OC)c1 + hydrogen atom, [H]	4.683
C-H	C=C[CH]C(=O)c1cccc(OC)c1 + hydrogen atom, [H]	3.500
C-H	C=CCC(=O)c1[c]ccc(OC)c1 + hydrogen atom, [H]	4.887
C-H	C=CCC(=O)c1c[c]cc(OC)c1 + hydrogen atom, [H]	4.893
C-H	C=CCC(=O)c1cc[c]c(OC)c1 + hydrogen atom, [H]	4.922
C-H	[CH2]Oc1cccc(C(=O)CC=C)c1 + hydrogen atom, [H]	4.260
C-H	C=CCC(=O)c1[c]c(OC)ccc1 + hydrogen atom, [H]	4.878

CC(=O)CC1CC(=O)OC1=O:

bond	radicals formed	bond dissociation enthalpy (eV)
C-C	methyl radical, [CH3] + O=[C]CC1CC(=O)OC1=O	3.775
C-C	acetyl radical, C[C]=O + [CH2]C1CC(=O)OC1=O	3.726
C-C	[CH2]C(C)=O + O=C1[CH]CC(=O)O1	3.467
C-H	[CH2]C(=O)CC1CC(=O)OC1=O + hydrogen atom, [H]	4.183
C-H	CC(=O)[CH]C1CC(=O)OC1=O + hydrogen atom, [H]	4.109
C-H	CC(=O)C[C]1CC(=O)OC1=O + hydrogen atom, [H]	3.967
C-H	CC(=O)CC1[CH]C(=O)OC1=O + hydrogen atom, [H]	4.132

CC(=O)OC(C)CC[N+](=O)[O-]:

bond	radicals formed	bond dissociation enthalpy (eV)
C-C	methyl radical, [CH3] + CC(CC[N+](=O)[O-])O[C]=O	4.108
C-O	acetyl radical, C[C]=O + CC([O])CC[N+](=O)[O-]	4.370
C-O	CC([O])=O + C[CH]CC[N+](=O)[O-]	3.938
C-C	CC(=O)O[CH]CC[N+](=O)[O-] + methyl radical, [CH3]	3.929
C-C	C[CH]OC(C)=O + [CH2]C[N+](=O)[O-]	3.942
C-C	[CH2]C(C)OC(C)=O + [CH2][N+](=O)[O-]	4.002
C-H	[CH2]C(=O)OC(C)CC[N+](=O)[O-] + hydrogen atom, [H]	4.288
C-H	C[C](CC[N+](=O)[O-])OC(C)=O + hydrogen atom, [H]	4.309
C-H	[CH2]C(CC[N+](=O)[O-])OC(C)=O + hydrogen atom, [H]	4.476
C-H	CC(=O)OC(C)[CH]C[N+](=O)[O-] + hydrogen atom, [H]	4.390
C-H	CC(=O)OC(C)C[CH][N+](=O)[O-] + hydrogen atom, [H]	4.242
C-N	[CH2]CC(C)OC(C)=O + O=[N+][O-]	2.713

CC#CC1C=C(CO)C1:

bond	radicals formed	bond dissociation enthalpy (eV)
C-C	methyl radical, [CH3] + [C]#CC1C=C(CO)C1	5.434
C-C	[C]#CC + OCC1=C[CH]C1	5.002
C-C	CC#CC1C=[C]C1 + [CH2]O	4.348
C-O	[CH2]C1=CC(C#CC)C1 + hydroxyl radical, [OH]	3.411
C-H	[CH2]C#CC1C=C(CO)C1 + hydrogen atom, [H]	3.929
C-H	CC#C[C]1C=C(CO)C1 + hydrogen atom, [H]	3.541
C-H	CC#CC1[C]=C(CO)C1 + hydrogen atom, [H]	4.864
C-H	CC#CC1C=C([CH]O)C1 + hydrogen atom, [H]	3.478
O-H	CC#CC1C=C(C[O])C1 + hydrogen atom, [H]	4.591
C-H	CC#CC1[CH]C(CO)=C1 + hydrogen atom, [H]	4.003

CS(=O)(=O)c1cccc(C=CCC(N)=O)c1:

bond	radicals formed	bond dissociation enthalpy (eV)
C-S	methyl radical, [CH3] + NC(=O)CC=Cc1cccc([S](=O)=O)c1	3.161
C-S	C[S](=O)=O + NC(=O)CC=Cc1c[c]ccc1	3.655
C-C	CS(=O)(=O)c1c[c]ccc1 + [CH]=CCC(N)=O	5.172
C-C	[CH]=Cc1cccc(S(C)(=O)=O)c1 + [CH2]C(N)=O	4.311
C-C	[CH2]C=Cc1cccc(S(C)(=O)=O)c1 + N[C]=O	3.022
C-N	CS(=O)(=O)c1cccc(C=CC[C]=O)c1 + amino radical, [NH2]	4.358
C-H	[CH2]S(=O)(=O)c1cccc(C=CCC(N)=O)c1 + hydrogen atom, [H]	4.528
C-H	CS(=O)(=O)c1[c]ccc(C=CCC(N)=O)c1 + hydrogen atom, [H]	4.996
C-H	CS(=O)(=O)c1c[c]cc(C=CCC(N)=O)c1 + hydrogen atom, [H]	4.907
C-H	CS(=O)(=O)c1cc[c]c(C=CCC(N)=O)c1 + hydrogen atom, [H]	4.916
C-H	CS(=O)(=O)c1cccc([C]=CCC(N)=O)c1 + hydrogen atom, [H]	4.610
C-H	CS(=O)(=O)c1cccc(C=[C]CC(N)=O)c1 + hydrogen atom, [H]	4.726
C-H	CS(=O)(=O)c1cccc(C=C[CH]C(N)=O)c1 + hydrogen atom, [H]	3.447
N-H	CS(=O)(=O)c1cccc(C=CCC([NH])=O)c1 + hydrogen atom, [H]	4.975
C-H	CS(=O)(=O)c1[c]c(C=CCC(N)=O)ccc1 + hydrogen atom, [H]	4.855